Conformers of Fc1ccc(C/N=C\[SiH3])cc1, computed (gas phase, atoms numbered as in the SMILES, hydrogens last, ±0.004 eV)

conformer	shape	energy above the lowest (eV)
1	C4-C5-C6-N7 55°; C5-C6-N7-C8 116°	0.000
2	C4-C5-C6-N7 48°; C5-C6-N7-C8 77°	0.045